# Conformers, calculated (isolated molecules, atoms numbered as in the SMILES, hydrogens last, ±0.4 kJ/mol)

## CC(C)COCC(=O)O

{"conformer": "1", "shape": "C1-C2-C4-O5 -175°; C2-C4-O5-C6 -179°; C4-O5-C6-C7 -180°; O5-C6-C7-O8 179°; C6-C7-O9-H21 1°; hydrogen bond O9-H···O5 1.91 Å", "energy_above_the_lowest_kj_per_mol": 0.0}
{"conformer": "2", "shape": "C1-C2-C4-O5 -175°; C2-C4-O5-C6 -178°; C4-O5-C6-C7 76°; O5-C6-C7-O8 -1°; C6-C7-O9-H21 -180°", "energy_above_the_lowest_kj_per_mol": 0.1}
{"conformer": "3", "shape": "C1-C2-C4-O5 62°; C2-C4-O5-C6 -178°; C4-O5-C6-C7 -75°; O5-C6-C7-O8 1°; C6-C7-O9-H21 180°", "energy_above_the_lowest_kj_per_mol": 0.4}
{"conformer": "4", "shape": "C1-C2-C4-O5 60°; C2-C4-O5-C6 -174°; C4-O5-C6-C7 85°; O5-C6-C7-O8 -167°; C6-C7-O9-H21 -1°; hydrogen bond O9-H···O5 1.99 Å", "energy_above_the_lowest_kj_per_mol": 1.2}
{"conformer": "5", "shape": "C1-C2-C4-O5 -62°; C2-C4-O5-C6 -180°; C4-O5-C6-C7 -180°; O5-C6-C7-O8 180°; C6-C7-O9-H21 0°; hydrogen bond O9-H···O5 1.91 Å", "energy_above_the_lowest_kj_per_mol": 1.6}

## CC(C)COCC(F)F

{"conformer": "1", "shape": "C1-C2-C4-O5 61°; C2-C4-O5-C6 -179°; C4-O5-C6-C7 176°; O5-C6-C7-F8 172°", "energy_above_the_lowest_kj_per_mol": 0.0}
{"conformer": "2", "shape": "C1-C2-C4-O5 63°; C2-C4-O5-C6 -166°; C4-O5-C6-C7 -83°; O5-C6-C7-F8 72°", "energy_above_the_lowest_kj_per_mol": 1.9}
{"conformer": "3", "shape": "C1-C2-C4-O5 -178°; C2-C4-O5-C6 169°; C4-O5-C6-C7 84°; O5-C6-C7-F8 171°", "energy_above_the_lowest_kj_per_mol": 1.9}
{"conformer": "4", "shape": "C1-C2-C4-O5 -178°; C2-C4-O5-C6 -71°; C4-O5-C6-C7 -172°; O5-C6-C7-F8 70°", "energy_above_the_lowest_kj_per_mol": 3.9}
{"conformer": "5", "shape": "C1-C2-C4-O5 -176°; C2-C4-O5-C6 -179°; C4-O5-C6-C7 -179°; O5-C6-C7-F8 -59°", "energy_above_the_lowest_kj_per_mol": 7.1}

## CC(C)COCC1CC1

{"conformer": "1", "shape": "C1-C2-C4-O5 -175°; C2-C4-O5-C6 -178°; C4-O5-C6-C7 179°; O5-C6-C7-C8 83°", "energy_above_the_lowest_kj_per_mol": 0.0}
{"conformer": "2", "shape": "C1-C2-C4-O5 62°; C2-C4-O5-C6 180°; C4-O5-C6-C7 -179°; O5-C6-C7-C8 -154°", "energy_above_the_lowest_kj_per_mol": 1.2}
{"conformer": "3", "shape": "C1-C2-C4-O5 62°; C2-C4-O5-C6 -180°; C4-O5-C6-C7 180°; O5-C6-C7-C8 -35°", "energy_above_the_lowest_kj_per_mol": 2.2}
{"conformer": "4", "shape": "C1-C2-C4-O5 62°; C2-C4-O5-C6 -172°; C4-O5-C6-C7 -68°; O5-C6-C7-C8 93°", "energy_above_the_lowest_kj_per_mol": 3.0}
{"conformer": "5", "shape": "C1-C2-C4-O5 -62°; C2-C4-O5-C6 173°; C4-O5-C6-C7 68°; O5-C6-C7-C8 74°", "energy_above_the_lowest_kj_per_mol": 3.2}

## CC(C)COC[C@@H]1CO1

{"conformer": "1", "shape": "C1-C2-C4-O5 -175°; C2-C4-O5-C6 -175°; C4-O5-C6-C7 -69°; O5-C6-C7-C8 157°", "energy_above_the_lowest_kj_per_mol": 0.0}
{"conformer": "2", "shape": "C1-C2-C4-O5 62°; C2-C4-O5-C6 -178°; C4-O5-C6-C7 -71°; O5-C6-C7-C8 156°", "energy_above_the_lowest_kj_per_mol": 1.4}
{"conformer": "3", "shape": "C1-C2-C4-O5 -61°; C2-C4-O5-C6 178°; C4-O5-C6-C7 -178°; O5-C6-C7-C8 153°", "energy_above_the_lowest_kj_per_mol": 2.0}
{"conformer": "4", "shape": "C1-C2-C4-O5 62°; C2-C4-O5-C6 -176°; C4-O5-C6-C7 -178°; O5-C6-C7-C8 -93°", "energy_above_the_lowest_kj_per_mol": 3.3}